## Reaction thermochemistry (computed, gas phase, 298.15 K, ±3 kJ/mol)

| reaction | ΔH (kJ/mol) | Gibbs energy of reaction (kJ/mol) |
| --- | --- | --- |
| CC1CSCC1C(N)=O + OO → CC1CS(=O)CC1C(N)=O + O | -229 | -222 |
| CC1CSCC1C(N)=O + ClCl → CC1(Cl)CSCC1C(N)=O + Cl | -131 | -129 |
| CC1CSOC1N + ClCl → CC1CSOC1(N)Cl + Cl | -136 | -132 |
| CC1CSOC1N + ClCl → NC1OSCC1CCl + Cl | -116 | -113 |
| CC1Cc2cnoc2C1 + ClCl → CC1Cc2onc(Cl)c2C1 + Cl | -112 | -111 |
| CC1Cc2cnoc2C1 + ClCl → CC1Cc2cnoc2C1Cl + Cl | -118 | -116 |